Calculated conformers (gas phase, atoms numbered as in the SMILES, hydrogens last, ±0.1 kcal/mol)

C=Cc1cc2cccc(CO)c2[nH]1

conformer,shape,relative energy (kcal/mol)
1,C1-C2-C3-C4 -178°; C8-C9-C10-O11 -137°; C9-C10-O11-H23 59°,0.00
2,C1-C2-C3-C4 -179°; C8-C9-C10-O11 -143°; C9-C10-O11-H23 180°; hydrogen bond N13-H···O11 2.22 Å,1.45
3,C1-C2-C3-C4 2°; C8-C9-C10-O11 -136°; C9-C10-O11-H23 59°,1.49
4,C1-C2-C3-C4 -5°; C8-C9-C10-O11 143°; C9-C10-O11-H23 -180°; hydrogen bond N13-H···O11 2.23 Å,2.93

S/C=C\C=N\c1ccco1

conformer,shape,relative energy (kcal/mol)
1,H11-S1-C2-C3 0°; C2-C3-C4-N5 0°; C4-N5-C6-C7 -179°,0.00
2,H11-S1-C2-C3 180°; C2-C3-C4-N5 0°; C4-N5-C6-C7 -179°,1.48
3,H11-S1-C2-C3 178°; C2-C3-C4-N5 179°; C4-N5-C6-C7 180°,1.75
4,H11-S1-C2-C3 0°; C2-C3-C4-N5 180°; C4-N5-C6-C7 -180°,2.24

C[C@H](Cl)NN[C@H](NN)[Si@](C)(CC(F)(F)F)[C@H]1CCCCSC1

conformer,shape,relative energy (kcal/mol)
1,C1-C2-N4-N5 -177°; C2-N4-N5-C6 158°; N4-N5-C6-N7 42°; N5-C6-N7-N8 47°; C6-N7-N8-H31 171°,0.00
2,C1-C2-N4-N5 58°; C2-N4-N5-C6 128°; N4-N5-C6-N7 -65°; N5-C6-N7-N8 78°; C6-N7-N8-H31 133°,1.42
3,C1-C2-N4-N5 177°; C2-N4-N5-C6 89°; N4-N5-C6-N7 -110°; N5-C6-N7-N8 79°; C6-N7-N8-H31 -150°,3.91
4,C1-C2-N4-N5 -179°; C2-N4-N5-C6 89°; N4-N5-C6-N7 -155°; N5-C6-N7-N8 65°; C6-N7-N8-H31 140°,3.92
5,C1-C2-N4-N5 178°; C2-N4-N5-C6 82°; N4-N5-C6-N7 -121°; N5-C6-N7-N8 67°; C6-N7-N8-H31 150°,4.48

C[C@H](Cl)NN[C@H](NN)[Si@@](C)(CC(F)(F)F)[C@@H]1CCCCSC1

conformer,shape,relative energy (kcal/mol)
1,C1-C2-N4-N5 -177°; C2-N4-N5-C6 174°; N4-N5-C6-N7 62°; N5-C6-N7-N8 75°; C6-N7-N8-H31 -156°,0.00
2,C1-C2-N4-N5 60°; C2-N4-N5-C6 -177°; N4-N5-C6-N7 -60°; N5-C6-N7-N8 -73°; C6-N7-N8-H31 -92°,2.96
3,C1-C2-N4-N5 -178°; C2-N4-N5-C6 169°; N4-N5-C6-N7 -71°; N5-C6-N7-N8 -64°; C6-N7-N8-H31 -171°,4.22
4,C1-C2-N4-N5 -173°; C2-N4-N5-C6 -104°; N4-N5-C6-N7 -74°; N5-C6-N7-N8 157°; C6-N7-N8-H31 158°,5.78
5,C1-C2-N4-N5 -73°; C2-N4-N5-C6 -169°; N4-N5-C6-N7 59°; N5-C6-N7-N8 81°; C6-N7-N8-H31 -84°,8.11